Calculated conformers (isolated molecules, atoms numbered as in the SMILES, hydrogens last, from a machine-learned potential, ±0.1 kcal/mol)

O=[N+]([O-])C/N=C\c1ccccc1

conformer,shape,relative energy (kcal/mol)
1,O1-N2-C4-N5 -47°; N2-C4-N5-C6 111°; N5-C6-C7-C8 132°,0.00
2,O1-N2-C4-N5 49°; N2-C4-N5-C6 -151°; N5-C6-C7-C8 146°,0.09

O=[N+]([O-])C/N=C\c1ccncc1

conformer,shape,relative energy (kcal/mol)
1,O1-N2-C4-N5 133°; N2-C4-N5-C6 111°; N5-C6-C7-C8 130°,0.00
2,O1-N2-C4-N5 136°; N2-C4-N5-C6 149°; N5-C6-C7-C8 39°,0.36

O=[N+]([O-])c1ccc(/C=N\CBr)cc1

conformer,shape,relative energy (kcal/mol)
1,O1-N2-C4-C5 -2°; C6-C7-C8-N9 141°; C8-N9-C10-Br11 103°,0.00
2,O1-N2-C4-C5 178°; C6-C7-C8-N9 143°; C8-N9-C10-Br11 -142°,1.56

O=[N+]([O-])c1ccc(/C=N\CC2CC2)cc1

conformer,shape,relative energy (kcal/mol)
1,O1-N2-C4-C5 2°; C6-C7-C8-N9 47°; C8-N9-C10-C11 136°; N9-C10-C11-C12 -154°,0.00
2,O1-N2-C4-C5 -178°; C6-C7-C8-N9 45°; C8-N9-C10-C11 -111°; N9-C10-C11-C12 -38°,0.02
3,O1-N2-C4-C5 1°; C6-C7-C8-N9 55°; C8-N9-C10-C11 123°; N9-C10-C11-C12 -155°,0.10
4,O1-N2-C4-C5 179°; C6-C7-C8-N9 141°; C8-N9-C10-C11 -149°; N9-C10-C11-C12 -37°,0.13
5,O1-N2-C4-C5 -1°; C6-C7-C8-N9 135°; C8-N9-C10-C11 110°; N9-C10-C11-C12 80°,0.41

O=[N+]([O-])c1ccc(/C=N/Cc2ccco2)cc1

conformer,shape,relative energy (kcal/mol)
1,O1-N2-C4-C5 0°; C6-C7-C8-N9 0°; C8-N9-C10-C11 -111°; N9-C10-C11-C12 -110°,0.00
2,O1-N2-C4-C5 0°; C6-C7-C8-N9 1°; C8-N9-C10-C11 -120°; N9-C10-C11-C12 7°,0.50
3,O1-N2-C4-C5 -178°; C6-C7-C8-N9 2°; C8-N9-C10-C11 123°; N9-C10-C11-C12 -103°,0.71

O=[N+]([O-])c1ccc(/C=N\Cc2ccco2)cc1

conformer,shape,relative energy (kcal/mol)
1,O1-N2-C4-C5 0°; C6-C7-C8-N9 132°; C8-N9-C10-C11 115°; N9-C10-C11-C12 109°,0.00
2,O1-N2-C4-C5 -179°; C6-C7-C8-N9 -43°; C8-N9-C10-C11 102°; N9-C10-C11-C12 -3°,0.17
3,O1-N2-C4-C5 0°; C6-C7-C8-N9 140°; C8-N9-C10-C11 -146°; N9-C10-C11-C12 -6°,1.00